**Acidities, computed (isolated molecules, 298.15 K, ±0.6 kcal/mol)**

NC(=O)C1CC(C2CC2)C(=O)O1:

ion formed: atom | deprotonation enthalpy (kcal/mol)
[NH-]C(=O)C1CC(C2CC2)C(=O)O1: N | 349.5
NC(=O)C1C[C-](C2CC2)C(=O)O1: C | 356.5
NC(=O)[C-]1CC(C2CC2)C(=O)O1: C | 367.4

CC(=O)Oc1cc2cccc(F)c2[nH]1:

CC(=O)Oc1cc2cccc(F)c2[n-]1: N | 335.2
[CH2-]C(=O)Oc1cc2cccc(F)c2[nH]1: C | 349.2

CN(C)c1cc2cccc(S(C)(=O)=O)c2[nH]1:

CN(C)c1cc2cccc(S(C)(=O)=O)c2[n-]1: N | 337.1
[CH2-]S(=O)(=O)c1cccc2cc(N(C)C)[nH]c12: C | 361.9

C#CC1CCN(CC)C(=O)C1:

C#CC1[CH-]C(=O)N(CC)CC1: C | 371.8
[C-]#CC1CCN(CC)C(=O)C1: C | 372.2

NC(=O)C=CCc1ccc(C(F)(F)F)cc1:

[NH-]C(=O)C=CCc1ccc(C(F)(F)F)cc1: N | 350.4

CC(=O)C1CCCC1:

[CH2-]C(=O)C1CCCC1: C | 366.4
CC(=O)[C-]1CCCC1: C | 368.2

CSc1ccc2c([N+](=O)[O-])c[nH]c2c1:

CSc1ccc2c([N+](=O)[O-])c[n-]c2c1: N | 324.1

CC(=O)Nc1scnc1C(=O)c1ncncn1:

[CH2-]C(=O)Nc1scnc1C(=O)c1ncncn1: C | 349.0

CC(=O)CC(=O)c1cccc(N(C)C)c1:

CC(=O)[CH-]C(=O)c1cccc(N(C)C)c1: C | 339.2
[CH2-]C(=O)CC(=O)c1cccc(N(C)C)c1: C | 355.1

N=C(CC(=O)O)OCN:

N=C(CC(=O)[O-])OCN: O | 333.3
N=C([CH-]C(=O)O)OCN: C | 342.2

COc1ccc([SiH2]CC(N)=O)cc1:

COc1ccc([SiH2][CH-]C(N)=O)cc1: C | 357.4